One bond to hydrogen stretched or pressed: computed positions (Å) and forces (kcal/mol/Å, ±0.2); atoms in the order of the SMILES, hydrogens last

molecule                           bond    relaxed length (Å)  length (Å)  force on H, away from its neighbour (kcal/mol/Å)  energy above the relaxed shape (kcal/mol)
CC(C)(C)[C@H]1CC[C@H](C(N)=O)CC1   C1–H14  1.090               1.199       -60.8                                             3.7
OB(O)[C@@H]1CC[C@@H](OC(F)(F)F)C1  C7–H21  1.090               1.004       84.8                                              3.4

CC(C)(C)[C@H]1CC[C@H](C(N)=O)CC1:

{"atoms": ["C", "C", "C", "C", "C", "C", "C", "C", "C", "N", "O", "C", "C", "H", "H", "H", "H", "H", "H", "H", "H", "H", "H", "H", "H", "H", "H", "H", "H", "H", "H", "H", "H", "H"],
 "positions": [[-2.15, -0.045, -1.87], [-2.057, -0.522, -0.421], [-3.124, 0.198, 0.405], [-2.372, -2.019, -0.378], [-0.659, -0.26, 0.197], [0.465, -1.092, -0.426], [1.79, -0.877, 0.299], [2.193, 0.596, 0.311], [3.461, 0.774, 1.123], [4.524, 1.297, 0.456], [3.523, 0.475, 2.301], [1.071, 1.439, 0.914], [-0.247, 1.213, 0.182], [-2.011, 1.143, -1.955], [-3.131, -0.292, -2.278], [-1.402, -0.523, -2.502], [-3.018, 1.281, 0.357], [-4.119, -0.051, 0.031], [-3.074, -0.103, 1.453], [-1.751, -2.589, -1.067], [-2.226, -2.423, 0.626], [-3.413, -2.188, -0.659], [-0.736, -0.565, 1.249], [0.581, -0.82, -1.479], [0.22, -2.153, -0.396], [1.707, -1.209, 1.336], [2.575, -1.476, -0.167], [2.367, 0.925, -0.72], [5.388, 1.414, 0.953], [4.482, 1.513, -0.52], [1.342, 2.496, 0.886], [0.97, 1.162, 1.966], [-0.141, 1.549, -0.854], [-1.016, 1.835, 0.639]],
 "forces": [[6.4, 53.1, -3.4], [0.8, 2.8, 0.6], [-0.5, 0.2, 0.1], [-0.4, -0.4, -0.6], [-0.3, -0.2, -0.4], [-0.2, -0.3, 0.4], [-0.3, -0.3, 0.4], [0.7, 0.2, -0.1], [-1.0, 0.0, -1.0], [0.8, 0.2, -0.2], [0.2, -0.2, 1.0], [-0.3, -0.1, 0.7], [0.2, 0.5, 0.3], [-7.5, -60.2, 3.6], [-0.2, 2.3, -0.1], [0.6, 2.2, -0.1], [0.0, -0.3, -0.1], [0.2, 0.0, 0.0], [0.0, -0.1, 0.1], [0.1, -0.1, 0.0], [0.1, 0.5, -0.3], [-0.1, 0.0, 0.0], [0.0, 0.0, 0.0], [0.0, 0.2, -0.3], [0.2, 0.2, 0.0], [0.0, 0.0, -0.2], [0.3, -0.1, -0.1], [-0.1, 0.0, 0.1], [-0.1, 0.0, -0.1], [-0.1, 0.0, 0.1], [0.0, 0.1, 0.0], [0.1, 0.0, -0.4], [0.2, -0.1, 0.2], [0.2, -0.1, -0.1]]}

OB(O)[C@@H]1CC[C@@H](OC(F)(F)F)C1:

{"atoms": ["O", "B", "O", "C", "C", "C", "C", "O", "C", "F", "F", "F", "C", "H", "H", "H", "H", "H", "H", "H", "H", "H", "H"],
 "positions": [[0.008, 1.955, -1.647], [-0.665, 2.227, -0.493], [-1.3, 3.435, -0.402], [-0.629, 1.14, 0.644], [0.814, 1.025, 1.241], [1.142, -0.467, 1.239], [0.4, -0.967, 0.018], [0.303, -2.406, 0.081], [0.222, -3.036, -1.09], [1.321, -2.878, -1.841], [-0.807, -2.615, -1.84], [0.065, -4.328, -0.863], [-0.954, -0.279, 0.108], [-0.05, 2.673, -2.281], [-1.762, 3.553, 0.427], [-1.331, 1.391, 1.441], [0.877, 1.459, 2.237], [1.532, 1.553, 0.612], [0.721, -0.962, 2.117], [2.208, -0.679, 1.205], [0.884, -0.707, -0.822], [-1.478, -0.276, -0.845], [-1.56, -0.834, 0.825]],
 "forces": [[0.1, -0.1, 0.0], [-0.4, 0.5, 0.1], [0.3, -0.4, -0.3], [-0.1, 0.2, -0.4], [0.3, 0.2, 0.9], [-1.0, -0.3, 1.8], [-38.3, -20.2, 67.3], [-0.8, -2.1, 0.8], [0.0, 0.9, 0.5], [0.0, 0.5, -0.1], [0.1, 0.0, -0.2], [0.0, -0.6, 0.1], [-1.4, -0.5, 1.4], [-0.1, -0.1, 0.1], [-0.1, 0.1, 0.3], [0.1, 0.0, -0.1], [0.1, 0.0, -0.5], [0.1, 0.2, -0.2], [0.2, 0.1, 0.0], [0.2, -0.1, -0.3], [40.8, 21.4, -71.2], [0.1, 0.1, 0.0], [0.0, 0.3, -0.2]]}